# Reaction enthalpies from bond strengths, computed (gas phase, 298.15 K, bond dissociation enthalpies in kJ/mol, machine-learned potential, ±3 kJ/mol)

CC(=O)CSC(=O)Cc1ccc(C)cc1 + CCl (chloromethane) -> C (methane) + CC(=O)C(Cl)SC(=O)Cc1ccc(C)cc1: ΔH 0.8 kJ/mol
  broken: H-C in CC(=O)CSC(=O)Cc1ccc(C)cc1 363.5, C-Cl in CCl (chloromethane) 349.7
  formed: H-C in C (methane) 438.0, C-Cl in CC(=O)C(Cl)SC(=O)Cc1ccc(C)cc1 274.4